Calculated proton affinities of CS(=O)CCC(N)=O (isolated molecules, 298.15 K, from a machine-learned potential, ±0.5 kcal/mol):

ion formed          atom  proton affinity (kcal/mol)
CS(=O)CCC(N)=[OH+]  O     225.6
CS(=[OH+])CCC(N)=O  O     225.3